Calculated binding of pairs of molecules (isolated molecules, best geometry found, against the relaxed molecules far apart, from a machine-learned potential, ±0.4 kJ/mol)

pair	binding energy (kJ/mol)	closest contact
PCCCl with OC=O	25	P···H 2.42 Å
O=C[O-] with OO	125	O···H 1.75 Å
Brn1cccc1 with CC#N	21	C···H 2.78 Å
CSSCCCl with Br	16	S···H 2.36 Å
C=NOC(C)=O with COC	20	H···O 2.55 Å
C#CCOC with F	39	O···H 1.66 Å
CC=O with CC=O	21	O···H 2.38 Å
C=C[C@@H]1CS1 with O	23	H···H 2.43 Å

15
PCCCl and OC=O, binding energy 25 kJ/mol
P -0.336 1.167 0.478
C 1.102 0.206 -0.157
C 2.220 0.057 0.848
Cl 3.604 -0.837 0.144
H 0.361 2.284 0.989
H -0.484 0.531 1.728
H 0.719 -0.769 -0.457
H 1.464 0.708 -1.054
H 2.608 1.021 1.166
H 1.899 -0.505 1.720
O -2.998 0.107 -1.269
C -2.690 -1.181 -1.135
O -1.725 -1.610 -0.559
H -2.303 0.626 -0.817
H -3.442 -1.807 -1.623

8
O=C[O-] and OO, binding energy 125 kJ/mol
O -0.143 -1.358 -0.272
C 0.377 -1.022 0.817
O 0.592 0.133 1.253
H 0.689 -1.858 1.484
O -1.053 0.963 -1.360
O 0.040 1.784 -0.837
H -0.752 0.065 -1.078
H 0.250 1.292 -0.007

16
Brn1cccc1 and CC#N, binding energy 21 kJ/mol
Br 2.686 -0.691 -0.347
N 0.893 -0.926 -0.606
C 0.128 -0.188 -1.473
C -1.164 -0.638 -1.344
C -1.168 -1.674 -0.370
C 0.122 -1.833 0.075
H 0.567 0.589 -2.070
H -2.009 -0.265 -1.896
H -2.015 -2.248 -0.039
H 0.563 -2.502 0.791
C 0.006 1.440 1.545
C 0.669 2.302 0.574
N 1.197 2.974 -0.204
H 0.751 0.873 2.098
H -0.573 2.041 2.240
H -0.654 0.747 1.025